Geometry, computed (gas phase, Å, at the energy minimum):

24
C5H10BN5O3
H -0.643 2.485 4.600
C -0.493 2.166 3.584
N 0.701 1.739 3.103
N -1.481 2.170 2.707
C 0.258 -2.986 -1.976
C -1.632 1.519 0.373
H -2.249 0.628 0.461
H 0.207 -4.064 -1.877
N -0.873 1.720 1.586
N 1.124 -0.477 0.515
O -0.315 -3.331 -4.064
N 0.010 -2.389 -3.074
H -0.497 -2.779 -4.827
H 0.349 -0.571 -2.598
H 2.383 1.027 1.275
H 1.358 1.484 -0.082
H -0.948 1.401 -0.463
C 0.423 1.463 1.838
O 0.594 -0.088 -1.796
H -2.268 2.384 0.213
O 0.600 -2.340 -0.859
H 1.231 -1.128 1.273
C 1.391 0.910 0.843
B 0.768 -0.945 -0.756

Structure: Cn1ncnc1CNB(O)O/C=N/O

13
C3H4N4O2
H -1.226 2.198 -1.991
C 0.519 0.295 1.642
H 0.463 1.281 2.089
H -0.092 -0.413 2.192
N -0.421 1.651 -0.130
C -0.819 1.418 -1.374
H 1.543 -0.061 1.619
N -0.676 0.140 -1.790
O 0.674 -2.197 0.430
N 0.009 0.445 0.288
N 0.194 -1.823 -0.637
O -0.007 -2.513 -1.614
C -0.160 -0.423 -0.725

Structure: Cn1ncnc1[N+](=O)[O-]

10
C2H4N4
N -0.100 -0.120 -0.075
H -2.076 0.224 -0.613
H 2.241 1.664 0.853
N 1.983 -0.077 -0.364
C 1.578 0.935 0.427
H -1.474 -1.442 -0.816
H -1.844 -0.814 0.811
N 0.896 -0.742 -0.676
C -1.471 -0.566 -0.178
N 0.267 0.937 0.631

Structure: Cn1ncnn1

31
C8H15N5O2Si
C -1.160 -1.661 -0.098
C 0.697 -0.001 -3.171
C 2.021 -1.642 -0.285
C 0.953 -1.445 -1.140
H 0.752 -0.711 2.373
H -2.423 2.611 0.697
H 0.320 2.207 -0.738
H -2.986 0.330 -0.816
H 1.263 0.860 -3.507
H 0.386 0.731 3.304
H -2.865 1.571 2.059
H 0.620 -0.733 -3.971
H -0.838 -0.521 3.119
C -0.034 0.007 2.604
O -0.271 -1.959 -1.228
H 0.955 2.733 0.817
N -1.421 -0.299 0.086
H 1.568 1.258 0.079
H -0.721 -2.056 0.818
C 2.073 -2.483 0.855
O -2.058 0.267 -1.064
N 2.695 -0.236 -1.785
H -0.297 0.292 -2.845
H -1.667 2.849 2.266
C -2.038 2.090 1.574
H -2.051 -2.219 -0.375
N 1.412 -0.565 -2.045
Si -0.670 0.915 1.114
C 0.670 1.855 0.234
N 3.066 -0.877 -0.718
N 2.050 -3.168 1.789

Structure: Cn1nnc(C#N)c1OCN(O)[Si](C)(C)C

11
C3H3N5
C 1.253 0.648 -1.406
H 2.017 1.196 -0.865
N -0.326 0.619 0.445
H 0.662 1.329 -2.008
N -2.580 -0.088 3.015
N 0.387 -0.023 -0.459
H 1.700 -0.121 -2.025
C -0.929 -0.397 1.054
N 0.249 -1.338 -0.427
C -1.839 -0.225 2.139
N -0.593 -1.599 0.538

Structure: Cn1nnc(C#N)n1

22
C4H7N5O5S
C -2.001 0.813 0.782
H -1.506 1.623 4.131
O -2.069 2.172 0.746
O -1.040 0.245 -0.106
C 1.957 -2.060 -3.578
N -1.046 1.404 3.259
H 3.007 -2.134 -3.832
C 1.132 -0.084 -0.870
N 1.858 -1.187 -2.427
O 0.630 1.259 1.015
H -2.947 0.395 0.451
C 0.242 0.554 0.121
N 2.471 0.074 -0.856
S -1.791 0.166 2.494
O -3.109 0.100 3.037
N 2.921 -0.636 -1.854
H -0.044 1.297 3.310
H 1.555 -3.035 -3.321
N 0.716 -0.876 -1.854
H -1.382 2.519 1.332
H 1.393 -1.631 -4.400
O -0.949 -0.980 2.419

Structure: Cn1nnc(C(=O)O[C@H](O)S(N)(=O)=O)n1